Reaction enthalpies from bond strengths, computed (gas phase, 298.15 K, bond dissociation enthalpies in kJ/mol, machine-learned potential, ±2 kJ/mol)

NCCOC(=O)C(O)CO + hydrogen bromide, Br → O=C(Br)C(O)CO + ethanolamine, NCCO; broken C-O in NCCOC(=O)C(O)CO 427, Br-H in hydrogen bromide, Br 365; formed C-Br in O=C(Br)C(O)CO 292, O-H in ethanolamine, NCCO 446; ΔH 792 - 738 = 54 kJ/mol

O=CN1CCC(S)C1 + bromine, BrBr → SC1CCN(Br)C1 + O=CBr; broken N-C in O=CN1CCC(S)C1 384, Br-Br in bromine, BrBr 192; formed N-Br in SC1CCN(Br)C1 188, C-Br in O=CBr 283; ΔH 576 - 471 = 105 kJ/mol

OB(O)C1CCC1OC(F)(F)F + methane, C → COC1CCC1B(O)O + fluoroform, FC(F)F; broken O-C in OB(O)C1CCC1OC(F)(F)F 425, C-H in methane, C 438; formed O-C in COC1CCC1B(O)O 343, C-H in fluoroform, FC(F)F 446; ΔH 863 - 789 = 74 kJ/mol